Electron affinities of radicals (calculated, gas phase, 298.15 K, from a machine-learned potential, ±1.9 kJ/mol):

radical: anion, electron affinity (kJ/mol)
CCCC([NH])CSC: CCCC([NH-])CSC, 105.6